Calculated geometry (isolated molecules, Å, at the energy minimum)

N#Cc1[nH]nc(C(F)(F)/C=N\O)c1Cl, C6H3ClF2N4O:

17
N#Cc1[nH]nc(C(F)(F)/C=N\O)c1Cl C6H3ClF2N4O
N -1.65 3.50 -2.70
C -1.34 2.65 -1.98
C -0.99 1.58 -1.12
N -1.62 0.38 -1.13
N -1.12 -0.47 -0.24
C -0.14 0.19 0.38
C 0.61 -0.46 1.49
F 0.02 -0.11 2.68
F 1.87 0.02 1.54
C 0.62 -1.97 1.44
N 1.15 -2.68 0.52
O 1.71 -1.90 -0.48
C -0.02 1.50 -0.14
Cl 1.05 2.74 0.31
H -2.37 0.09 -1.73
H 0.16 -2.50 2.25
H 2.06 -2.55 -1.09

Rotational constants (GHz): 1.041, 0.442, 0.377

CP(C)[C@](O)(Nc1nnon1)C(=O)Nc1ccnnc1, C9H12N7O3P:

32
CP(C)[C@](O)(Nc1nnon1)C(=O)Nc1ccnnc1 C9H12N7O3P
C -2.05 1.80 -0.38
P -0.51 2.75 -0.11
C -0.57 2.97 1.70
C 0.86 1.44 -0.21
O 1.98 2.00 0.40
N 1.07 1.18 -1.62
C 2.16 0.42 -1.98
N 2.72 0.51 -3.24
N 3.64 -0.34 -3.29
O 3.71 -0.99 -2.08
N 2.74 -0.49 -1.25
C 0.50 0.15 0.54
O 0.85 0.03 1.70
N -0.24 -0.74 -0.15
C -0.74 -1.96 0.30
C -0.60 -2.46 1.58
C -1.20 -3.70 1.82
N -1.87 -4.41 0.92
N -1.99 -3.92 -0.32
C -1.45 -2.75 -0.61
H -2.21 1.00 0.35
H -2.88 2.51 -0.30
H -2.08 1.39 -1.39
H -1.43 3.61 1.92
H -0.69 2.03 2.24
H 0.33 3.48 2.03
H 2.12 1.51 1.22
H 1.00 2.01 -2.19
H -0.40 -0.51 -1.12
H -0.07 -1.93 2.35
H -1.13 -4.15 2.80
H -1.59 -2.42 -1.64

Rotational constants (GHz): 0.372, 0.253, 0.180

CO[C@H](C)N=O, C3H7NO2:

13
CO[C@H](C)N=O C3H7NO2
C 1.83 0.08 -0.49
O 0.50 0.56 -0.48
C -0.41 -0.28 0.12
C -1.82 0.14 -0.24
N -0.36 -0.29 1.63
O 0.42 0.50 2.09
H 2.42 0.79 -1.05
H 1.88 -0.90 -0.98
H 2.23 -0.00 0.52
H -0.23 -1.33 -0.14
H -2.54 -0.49 0.27
H -1.97 1.17 0.06
H -1.95 0.06 -1.31

Rotational constants (GHz): 4.443, 3.702, 2.281